**Computed conformers (isolated molecules, atoms numbered as in the SMILES, hydrogens last, machine-learned potential, ±0.4 kJ/mol)**

O=C(N[C@@H]1SC[C@@H]2CCC[C@H]21)C1CCCNCCC1

conformer: shape, relative energy (kJ/mol)
- 1: O1-C2-N3-C4 4°; C2-N3-C4-S5 -157°; O1-C2-C12-C13 35°, 0.00
- 2: O1-C2-N3-C4 0°; C2-N3-C4-S5 -128°; O1-C2-C12-C13 -85°, 0.54
- 3: O1-C2-N3-C4 3°; C2-N3-C4-S5 -154°; O1-C2-C12-C13 -90°, 6.55
- 4: O1-C2-N3-C4 -8°; C2-N3-C4-S5 -114°; O1-C2-C12-C13 -170°, 7.28
- 5: O1-C2-N3-C4 -6°; C2-N3-C4-S5 -127°; O1-C2-C12-C13 85°, 9.14

O=C(N[C@@H]1SC[C@H]2CCC[C@@H]21)C1CCCNCCC1

- 1: O1-C2-N3-C4 -5°; C2-N3-C4-S5 -152°; O1-C2-C12-C13 66°, 0.00
- 2: O1-C2-N3-C4 -7°; C2-N3-C4-S5 -152°; O1-C2-C12-C13 -144°, 6.69
- 3: O1-C2-N3-C4 -7°; C2-N3-C4-S5 -152°; O1-C2-C12-C13 68°, 16.95
- 4: O1-C2-N3-C4 -7°; C2-N3-C4-S5 -154°; O1-C2-C12-C13 127°, 17.72

C=C/C=C(\CCO)C(=O)[C@@H]1CO1

- 1: C1-C2-C3-C4 178°; C3-C4-C5-C6 -89°; C4-C5-C6-O7 -75°; C5-C6-O7-H21 21°; C3-C4-C8-O9 158°; hydrogen bond O7-H···O9 1.92 Å, 0.00
- 2: C1-C2-C3-C4 178°; C3-C4-C5-C6 -87°; C4-C5-C6-O7 -180°; C5-C6-O7-H21 70°; C3-C4-C8-O9 169°, 2.36
- 3: C1-C2-C3-C4 -180°; C3-C4-C5-C6 -84°; C4-C5-C6-O7 -50°; C5-C6-O7-H21 75°; C3-C4-C8-O9 -141°; hydrogen bond O7-H···O12 2.15 Å, 5.56
- 4: C1-C2-C3-C4 180°; C3-C4-C5-C6 92°; C4-C5-C6-O7 176°; C5-C6-O7-H21 64°; C3-C4-C8-O9 180°, 7.12
- 5: C1-C2-C3-C4 179°; C3-C4-C5-C6 92°; C4-C5-C6-O7 -64°; C5-C6-O7-H21 66°; C3-C4-C8-O9 -17°, 7.87

CC(=O)Oc1ncc([N+](=O)[O-])cn1

- 1: C1-C2-O4-C5 180°; C2-O4-C5-N6 91°; C7-C8-N9-O10 -180°, 0.00
- 2: C1-C2-O4-C5 -48°; C2-O4-C5-N6 160°; C7-C8-N9-O10 -180°, 14.11

C=C(CO/C=C/C=O)C(C)(C)C

- 1: C1-C2-C3-O4 95°; C2-C3-O4-C5 179°; C3-O4-C5-C6 0°; C5-C6-C7-O8 -180°; C1-C2-C9-C10 -10°, 0.00
- 2: C1-C2-C3-O4 3°; C2-C3-O4-C5 -180°; C3-O4-C5-C6 0°; C5-C6-C7-O8 180°; C1-C2-C9-C10 123°, 0.31
- 3: C1-C2-C3-O4 132°; C2-C3-O4-C5 -77°; C3-O4-C5-C6 2°; C5-C6-C7-O8 -180°; C1-C2-C9-C10 136°, 0.85
- 4: C1-C2-C3-O4 108°; C2-C3-O4-C5 -67°; C3-O4-C5-C6 176°; C5-C6-C7-O8 180°; C1-C2-C9-C10 113°, 5.02
- 5: C1-C2-C3-O4 -3°; C2-C3-O4-C5 180°; C3-O4-C5-C6 0°; C5-C6-C7-O8 0°; C1-C2-C9-C10 117°, 8.30

C=C(CO/C=C\C=O)C(C)(C)C

- 1: C1-C2-C3-O4 122°; C2-C3-O4-C5 -71°; C3-O4-C5-C6 173°; C5-C6-C7-O8 -179°; C1-C2-C9-C10 136°, 0.00
- 2: C1-C2-C3-O4 13°; C2-C3-O4-C5 75°; C3-O4-C5-C6 -176°; C5-C6-C7-O8 -180°; C1-C2-C9-C10 10°, 0.79
- 3: C1-C2-C3-O4 123°; C2-C3-O4-C5 177°; C3-O4-C5-C6 -178°; C5-C6-C7-O8 179°; C1-C2-C9-C10 -97°, 4.64
- 4: C1-C2-C3-O4 -12°; C2-C3-O4-C5 177°; C3-O4-C5-C6 178°; C5-C6-C7-O8 179°; C1-C2-C9-C10 -10°, 5.46